**Electron affinities of radicals, computed (gas phase, 298.15 K, ±2 kJ/mol)**

radical: anion, electron affinity (kJ/mol)
C#CC[N]c1cccc(OC)c1: C#CC[N-]c1cccc(OC)c1, 182
[C]#CCNc1cccc(OC)c1: [C-]#CCNc1cccc(OC)c1, 317